Proton affinities (calculated, isolated molecules, 298.15 K, ±1.9 kJ/mol)

**N#CCOC=O**

ion formed    atom  proton affinity (kJ/mol)
[NH+]#CCOC=O  N     765.0
N#CCOC=[OH+]  O     735.3
N#CC[OH+]C=O  O     648.8

**COCC(N)CN(C)C**

ion formed          atom  proton affinity (kJ/mol)
COCC(N)C[NH+](C)C   N     1006.6
COCC([NH3+])CN(C)C  N     982.1

**O=Cc1cc[nH]n1**

ion formed         atom  proton affinity (kJ/mol)
O=Cc1cc[nH][nH+]1  N     863.6
[OH+]=Cc1cc[nH]n1  O     839.2

**C=Cc1cc(N)no1**

ion formed          atom  proton affinity (kJ/mol)
C=Cc1cc(N)[nH+]o1   N     908.8
C=Cc1cc([NH3+])no1  N     838.8

**C#CC1CCCC(S)N1**

ion formed           atom  proton affinity (kJ/mol)
C#CC1CCCC(S)[NH2+]1  N     929.3